**Calculated deprotonation enthalpy by substituent (isolated molecules, 298.15 K, ±0.6 kcal/mol)**

substituent: molecule; product; deprotonation enthalpy (kcal/mol)
- methylsulfonyl: CC(C)N1CCC(S(C)(=O)=O)CC1=O; CC(C)N1CCC(S(C)(=O)=O)[CH-]C1=O; 356.4
- cyano: CC(C)N1CCC(C#N)CC1=O; CC(C)N1CCC(C#N)[CH-]C1=O; 362.5
- acetamido: CC(=O)NC1CCN(C(C)C)C(=O)C1; CC(=O)NC1[CH-]C(=O)N(C(C)C)CC1; 365.3
- mercapto: CC(C)N1CCC(S)CC1=O; CC(C)N1CCC(S)[CH-]C1=O; 365.9
- phenyl: CC(C)N1CCC(c2ccccc2)CC1=O; CC(C)N1CCC(c2ccccc2)[CH-]C1=O; 370.2
- vinyl: C=CC1CCN(C(C)C)C(=O)C1; C=CC1[CH-]C(=O)N(C(C)C)CC1; 371.8
- tert-butyl: CC(C)N1CCC(C(C)(C)C)CC1=O; CC(C)N1CCC(C(C)(C)C)[CH-]C1=O; 373.0
- isopropyl: CC(C)C1CCN(C(C)C)C(=O)C1; CC(C)C1[CH-]C(=O)N(C(C)C)CC1; 374.1